Bond strengths of CS(=O)(=O)CC#CCF (calculated, isolated molecules, 298.15 K, ±0.5 kcal/mol)

bond	radicals formed	bond dissociation enthalpy (kcal/mol)
C-C	[CH2]S(C)(=O)=O + [C]#CCF	126.5
C-C	[C]#CCS(C)(=O)=O + [CH2]F	124.2
C-H	[CH2]S(=O)(=O)CC#CCF + hydrogen atom ([H])	104.8
C-F	[CH2]C#CCS(C)(=O)=O + fluorine atom ([F])	97.6
C-H	CS(=O)(=O)[CH]C#CCF + hydrogen atom ([H])	91.5
C-H	CS(=O)(=O)CC#C[CH]F + hydrogen atom ([H])	88.9
C-S	methyl radical ([CH3]) + O=[S](=O)CC#CCF	73.2
C-S	C[S](=O)=O + [CH2]C#CCF	58.8